## Enthalpies of isomers of C7H10F3NO, calculated (isolated molecules, 298.15 K, from a machine-learned potential, ±0.9 kJ/mol)

| isomer | ΔH relative to the lowest isomer listed (kJ/mol) |
| --- | --- |
| NC[C@@H]1C[C@H]1/C=C/OC(F)(F)F | 6 |
| NC[C@@H]1C[C@@H]1/C=C/OC(F)(F)F | 5 |
| NC[C@@H]1C[C@@H]1/C=C\OC(F)(F)F | 3 |
| NC[C@@H]1C[C@H]1/C=C\OC(F)(F)F | 0 |